**Acidities, calculated (gas phase, 298.15 K, machine-learned potential, ±2 kJ/mol)**

**CC(C)C1CCC(O)C(Br)C1**

| ion formed | atom | deprotonation enthalpy (kJ/mol) |
| --- | --- | --- |
| CC(C)C1CCC([O-])C(Br)C1 | O | 1520 |

**CC1CC(C#N)CCC1S**

| ion formed | atom | deprotonation enthalpy (kJ/mol) |
| --- | --- | --- |
| CC1CC(C#N)CCC1[S-] | S | 1436 |
| CC1C[C-](C#N)CCC1S | C | 1548 |

**CC1CCC(C(=O)O)C(C)C1**

| ion formed | atom | deprotonation enthalpy (kJ/mol) |
| --- | --- | --- |
| CC1CCC(C(=O)[O-])C(C)C1 | O | 1440 |
| CC1CC[C-](C(=O)O)C(C)C1 | C | 1544 |

**CC1CCC(C(F)(F)F)C(C(=O)O)C1**

| ion formed | atom | deprotonation enthalpy (kJ/mol) |
| --- | --- | --- |
| CC1CCC(C(F)(F)F)C(C(=O)[O-])C1 | O | 1420 |
| CC1CCC(C(F)(F)F)[C-](C(=O)O)C1 | C | 1500 |

**CC1CCC(O)C(C=O)C1**

| ion formed | atom | deprotonation enthalpy (kJ/mol) |
| --- | --- | --- |
| CC1CCC(O)[C-](C=O)C1 | C | 1479 |
| CC1CCC([O-])C(C=O)C1 | O | 1529 |

**CC1CCC(S(C)(=O)=O)CC1Cc1ccccc1**

| ion formed | atom | deprotonation enthalpy (kJ/mol) |
| --- | --- | --- |
| CC1CC[C-](S(C)(=O)=O)CC1Cc1ccccc1 | C | 1529 |
| [CH2-]S(=O)(=O)C1CCC(C)C(Cc2ccccc2)C1 | C | 1532 |

**CC1CCC(S)CC1F**

| ion formed | atom | deprotonation enthalpy (kJ/mol) |
| --- | --- | --- |
| CC1CCC([S-])CC1F | S | 1458 |

**CCC1CC(C(=O)O)CCC1Cl**

| ion formed | atom | deprotonation enthalpy (kJ/mol) |
| --- | --- | --- |
| CCC1CC(C(=O)[O-])CCC1Cl | O | 1418 |
| CCC1C[C-](C(=O)O)CCC1Cl | C | 1515 |

**CCC1CC(C(N)=O)CCC1OC**

| ion formed | atom | deprotonation enthalpy (kJ/mol) |
| --- | --- | --- |
| CCC1CC(C([NH-])=O)CCC1OC | N | 1495 |
| CCC1C[C-](C(N)=O)CCC1OC | C | 1559 |